Computed geometry and vibrations (gas phase, Å, at the energy minimum):

**O=C(O)c1nnc(/C=N\O)[nH]1, C4H4N4O3**

15
O=C(O)c1nnc(/C=N\O)[nH]1 C4H4N4O3
O -2.4650 1.4009 1.2585
C -2.1555 1.4359 0.0999
O -2.8425 2.0972 -0.8318
C -0.9618 0.7411 -0.4258
N -0.5842 0.7545 -1.6830
N 0.5530 0.0079 -1.7739
C 0.8238 -0.4347 -0.5573
C 1.9758 -1.2701 -0.2777
N 2.3480 -1.7663 0.8415
O 1.4824 -1.4152 1.8822
N -0.1121 0.0089 0.3221
H -2.3948 1.9736 -1.6833
H 2.6059 -1.5062 -1.1222
H 1.8810 -1.8469 2.6411
H -0.1540 -0.1806 1.3098

Frequencies (harmonic, cm-1): 69, 104, 114, 144, 224, 251, 343, 394, 425, 543, 548, 603, 644, 660, 699, 740, 749, 799, 851, 911, 933, 1037, 1048, 1113, 1163, 1250, 1310, 1362, 1378, 1443, 1489, 1526, 1561, 1705, 1842, 3223, 3645, 3689, 3844
Zero-point energy: 63.4 kcal/mol
Entropy at 298.15 K (vibrations below 60 cm^-1 counted as 60): 400.2 J/(mol K)
Rotational constants (GHz): 2.555, 0.689, 0.543

**CC[C@]1(CC(=O)c2ccnc(NC(C)=O)n2)CO1, C12H15N3O3**

33
CC[C@]1(CC(=O)c2ccnc(NC(C)=O)n2)CO1 C12H15N3O3
C -0.2388 3.6598 -1.8958
C -0.8876 2.7837 -0.8314
C -0.7518 1.3102 -1.1189
C 0.6510 0.7371 -1.2232
C 1.4291 0.9934 0.0441
O 2.0764 2.0061 0.2081
C 1.3492 -0.0253 1.1519
C 1.8797 0.2684 2.3978
C 1.7604 -0.7293 3.3569
N 1.1616 -1.8903 3.1167
C 0.6807 -2.0581 1.8756
N 0.0667 -3.2769 1.6811
C -0.7118 -3.7837 0.6441
C -0.9581 -2.9458 -0.5746
O -1.1687 -4.8987 0.7776
N 0.7606 -1.1896 0.8719
C -1.8319 0.6157 -1.8201
O -1.6767 0.4804 -0.4016
H -0.6198 3.4168 -2.8884
H 0.8427 3.5365 -1.9013
H -0.4499 4.7099 -1.7037
H -0.4467 2.9996 0.1436
H -1.9533 3.0000 -0.7534
H 0.5787 -0.3307 -1.4123
H 1.1817 1.2287 -2.0372
H 2.3571 1.2153 2.5899
H 2.1538 -0.5954 4.3561
H 0.1111 -3.8905 2.4805
H -0.0239 -2.7892 -1.1110
H -1.6618 -3.4891 -1.1967
H -1.3412 -1.9625 -0.3084
H -1.6123 -0.2810 -2.3878
H -2.7064 1.1744 -2.1302

Frequencies (harmonic, cm-1): 20, 32, 49, 64, 80, 84, 110, 139, 164, 186, 213, 225, 241, 268, 327, 332, 347, 394, 396, 416, 438, 491, 498, 550, 571, 572, 630, 690, 699, 709, 747, 789, 801, 811, 850, 860, 883, 918, 939, 960, 996, 1011, 1016, 1025, 1040, 1072, 1080, 1101, 1108, 1122, 1136, 1169, 1208, 1226, 1262, 1278, 1299, 1311, 1325, 1351, 1375, 1417, 1418, 1435, 1436, 1459, 1467, 1482, 1488, 1496, 1509, 1522, 1533, 1535, 1620, 1626, 1750, 1766, 3041, 3050, 3058, 3080, 3092, 3103, 3118, 3130, 3135, 3148, 3170, 3184, 3197, 3240, 3601
Zero-point energy: 166.3 kcal/mol
Entropy at 298.15 K (vibrations below 60 cm^-1 counted as 60): 560.6 J/(mol K)
Rotational constants (GHz): 0.626, 0.303, 0.221

**OC[C@H]1CCN(CO)C1, C6H13NO2**

22
OC[C@H]1CCN(CO)C1 C6H13NO2
O 1.4659 -1.6935 -0.7234
C 1.1878 -0.7859 -1.7753
C 0.0201 0.1422 -1.4648
C -1.2413 -0.6455 -1.0427
C -1.3658 -0.4097 0.4701
N -0.0563 0.1207 0.8646
C -0.0934 0.7715 2.1524
O 1.1870 1.1609 2.5729
C 0.3116 1.0092 -0.2405
H 1.1896 -1.2619 0.0983
H 2.0749 -0.1832 -1.9999
H 0.9578 -1.3826 -2.6595
H -0.1618 0.7614 -2.3435
H -1.1160 -1.7033 -1.2644
H -2.1291 -0.2925 -1.5622
H -1.5927 -1.3131 1.0338
H -2.1523 0.3305 0.6761
H -0.6842 1.6952 2.1150
H -0.5618 0.0833 2.8611
H 1.7257 0.3680 2.6271
H -0.3185 1.9124 -0.2349
H 1.3527 1.3158 -0.1602

Frequencies (harmonic, cm-1): 69, 100, 141, 158, 244, 279, 318, 368, 416, 441, 523, 585, 658, 740, 818, 855, 895, 934, 988, 1001, 1016, 1042, 1048, 1101, 1132, 1133, 1169, 1197, 1205, 1235, 1257, 1266, 1290, 1316, 1326, 1351, 1357, 1380, 1398, 1401, 1444, 1486, 1497, 1511, 1521, 1527, 1535, 2947, 2958, 2987, 2997, 3047, 3065, 3073, 3081, 3094, 3108, 3128, 3648, 3828
Zero-point energy: 123.8 kcal/mol
Entropy at 298.15 K (vibrations below 60 cm^-1 counted as 60): 390.9 J/(mol K)
Rotational constants (GHz): 2.528, 1.209, 1.026

**CP(C)c1cnn[nH]1, C4H8N3P**

16
CP(C)c1cnn[nH]1 C4H8N3P
C 1.1427 0.7013 1.5261
P -0.0195 1.2067 0.1989
C 1.1202 1.1576 -1.2391
C -0.8883 -0.3657 -0.0511
C -0.5247 -1.6842 -0.2284
N -1.6397 -2.4477 -0.3669
N -2.6893 -1.6763 -0.2862
N -2.2427 -0.4317 -0.0977
H 0.5911 0.5343 2.4494
H 1.6918 -0.2038 1.2687
H 1.8514 1.5121 1.6935
H 0.5526 1.2970 -2.1572
H 1.8293 1.9801 -1.1476
H 1.6680 0.2177 -1.2970
H 0.4568 -2.1215 -0.2625
H -2.8996 0.3241 -0.0028

Frequencies (harmonic, cm-1): 22, 115, 155, 203, 211, 251, 308, 333, 454, 623, 686, 693, 729, 730, 833, 856, 895, 922, 974, 986, 1046, 1090, 1134, 1195, 1271, 1321, 1334, 1346, 1420, 1465, 1467, 1476, 1480, 1548, 3034, 3036, 3124, 3124, 3135, 3136, 3270, 3647
Zero-point energy: 78.7 kcal/mol
Entropy at 298.15 K (vibrations below 60 cm^-1 counted as 60): 383.1 J/(mol K)
Rotational constants (GHz): 3.723, 1.087, 1.074

**Oc1ncc(CCC[C@H]2COC[C@H]3CCOC[C@@H]23)[nH]1, C14H22N2O3**

41
Oc1ncc(CCC[C@H]2COC[C@H]3CCOC[C@@H]23)[nH]1 C14H22N2O3
O 2.4208 -0.2992 3.5356
C 2.0746 -1.0460 2.4757
N 2.8061 -1.3115 1.4357
C 1.9899 -2.1172 0.6475
C 0.7753 -2.3142 1.2300
C -0.4616 -3.0265 0.8048
C -1.6827 -2.1175 0.5805
C -1.7749 -1.4868 -0.8092
C -0.6057 -0.5959 -1.2235
C -0.8349 -0.0425 -2.6245
O 0.2779 0.6995 -3.0846
C 0.5207 1.8232 -2.2569
C 0.8348 1.4121 -0.8240
C 1.0855 2.6157 0.0837
C -0.2079 3.3155 0.4680
O -1.1287 2.4117 1.0535
C -1.4926 1.3937 0.1369
C -0.2875 0.5395 -0.2443
N 0.8482 -1.6133 2.4318
H 3.3251 -0.0119 3.3755
H 2.3328 -2.4966 -0.2995
H -0.7163 -3.7764 1.5582
H -0.2358 -3.5761 -0.1108
H -2.5850 -2.7120 0.7350
H -1.6996 -1.3386 1.3477
H -2.7075 -0.9175 -0.8693
H -1.8672 -2.2920 -1.5449
H 0.2963 -1.2102 -1.2864
H -0.9734 -0.8560 -3.3359
H -1.7369 0.5850 -2.6512
H 1.3715 2.3450 -2.6932
H -0.3446 2.4968 -2.2990
H 1.7413 0.8018 -0.8623
H 1.7599 3.3287 -0.3980
H 1.5723 2.2705 0.9981
H -0.6720 3.7909 -0.4053
H -0.0256 4.0872 1.2130
H -2.2506 0.7968 0.6417
H -1.9607 1.8497 -0.7447
H 0.0861 0.1077 0.6872
H 0.1325 -1.5131 3.1278

Frequencies (harmonic, cm-1): 30, 36, 59, 82, 90, 132, 169, 178, 196, 229, 252, 296, 309, 321, 338, 370, 390, 396, 403, 434, 455, 460, 477, 487, 507, 578, 590, 613, 625, 668, 722, 738, 803, 826, 831, 864, 874, 889, 929, 952, 956, 968, 992, 1003, 1006, 1011, 1038, 1048, 1062, 1068, 1087, 1111, 1142, 1152, 1152, 1158, 1166, 1187, 1202, 1204, 1237, 1244, 1249, 1255, 1265, 1274, 1304, 1311, 1317, 1333, 1334, 1340, 1360, 1369, 1373, 1380, 1384, 1395, 1400, 1411, 1413, 1420, 1427, 1437, 1480, 1483, 1493, 1498, 1501, 1507, 1511, 1520, 1573, 1613, 1648, 2968, 2979, 2990, 3000, 3011, 3024, 3027, 3028, 3038, 3041, 3056, 3062, 3072, 3077, 3080, 3090, 3094, 3098, 3106, 3255, 3674, 3820
Zero-point energy: 225.8 kcal/mol
Entropy at 298.15 K (vibrations below 60 cm^-1 counted as 60): 544.6 J/(mol K)
Rotational constants (GHz): 0.482, 0.325, 0.263

**Oc1ncc(CCC[C@H]2COC[C@@H]3CCOC[C@H]23)[nH]1, C14H22N2O3**

41
Oc1ncc(CCC[C@H]2COC[C@@H]3CCOC[C@H]23)[nH]1 C14H22N2O3
O -4.6147 -0.9251 -2.1795
C -4.1091 -1.3157 -0.9988
N -4.6457 -1.1570 0.1718
C -3.7286 -1.7364 1.0437
C -2.6550 -2.2372 0.3734
C -1.3954 -2.8921 0.8180
C -0.1469 -2.0553 0.5133
C -0.1562 -0.7261 1.2601
C 0.9983 0.2312 0.9542
C 2.3249 -0.2911 1.4898
O 3.3718 0.6453 1.3106
C 3.5980 0.8921 -0.0636
C 2.3752 1.4836 -0.7470
C 2.0711 2.9021 -0.2685
C 0.7577 3.3926 -0.8542
O -0.3098 2.5065 -0.5627
C -0.0749 1.2327 -1.1303
C 1.1589 0.5683 -0.5332
N -2.9132 -1.9475 -0.9650
H -5.4555 -0.5010 -1.9821
H -3.9015 -1.7501 2.1053
H -1.4718 -3.0607 1.8932
H -1.2970 -3.8755 0.3513
H -0.0944 -1.8826 -0.5651
H 0.7388 -2.6373 0.7743
H -0.1533 -0.9341 2.3353
H -1.1020 -0.2181 1.0633
H 0.7870 1.1605 1.4880
H 2.2608 -0.4760 2.5616
H 2.5939 -1.2340 0.9927
H 3.8798 -0.0466 -0.5607
H 4.4441 1.5768 -0.1155
H 2.5829 1.5231 -1.8231
H 2.8770 3.5761 -0.5685
H 2.0165 2.9255 0.8199
H 0.4734 4.3575 -0.4403
H 0.8495 3.4978 -1.9440
H -0.9767 0.6476 -0.9538
H 0.0586 1.3356 -2.2166
H 1.3421 -0.3618 -1.0838
H -2.3586 -2.1936 -1.7637

Frequencies (harmonic, cm-1): 6, 22, 40, 67, 85, 137, 155, 165, 190, 194, 275, 289, 301, 313, 342, 358, 386, 393, 419, 429, 447, 450, 469, 489, 543, 610, 617, 662, 666, 723, 732, 740, 777, 804, 830, 840, 866, 872, 904, 930, 955, 960, 994, 1007, 1010, 1026, 1026, 1053, 1058, 1065, 1078, 1116, 1118, 1146, 1150, 1152, 1184, 1191, 1202, 1209, 1231, 1237, 1242, 1244, 1286, 1289, 1299, 1302, 1320, 1324, 1335, 1341, 1351, 1353, 1360, 1370, 1388, 1395, 1405, 1408, 1419, 1419, 1422, 1430, 1486, 1489, 1493, 1497, 1499, 1506, 1509, 1517, 1572, 1615, 1650, 2966, 2967, 2970, 2972, 2998, 3010, 3016, 3026, 3032, 3040, 3055, 3065, 3080, 3088, 3089, 3092, 3095, 3097, 3110, 3260, 3676, 3823
Zero-point energy: 225.5 kcal/mol
Entropy at 298.15 K (vibrations below 60 cm^-1 counted as 60): 550.6 J/(mol K)
Rotational constants (GHz): 0.660, 0.209, 0.173